Conformers (calculated, gas phase, atoms numbered as in the SMILES, hydrogens last, from a machine-learned potential, ±0.4 kJ/mol):

COc1ccc2ccc(C)cc2n1:

conformer: shape | relative energy (kJ/mol)
1: C1-O2-C3-C4 180° | 0.00
2: C1-O2-C3-C4 0° | 23.73

COc1ccc2ccc(C3CC3)cc2n1:

1: C1-O2-C3-C4 -180°; C8-C9-C10-C11 36° | 0.00
2: C1-O2-C3-C4 180°; C8-C9-C10-C11 -145° | 0.69
3: C1-O2-C3-C4 180°; C8-C9-C10-C11 158° | 3.80
4: C1-O2-C3-C4 0°; C8-C9-C10-C11 149° | 27.73

COc1ccc2ccc(CN)nc2c1:

1: C1-O2-C3-C4 180°; C8-C9-C10-N11 -159°; C9-C10-N11-H24 -48° | 0.00
2: C1-O2-C3-C4 179°; C8-C9-C10-N11 -171°; C9-C10-N11-H24 65° | 0.04
3: C1-O2-C3-C4 -179°; C8-C9-C10-N11 38°; C9-C10-N11-H24 71° | 1.92
4: C1-O2-C3-C4 180°; C8-C9-C10-N11 -153°; C9-C10-N11-H24 -158° | 2.65
5: C1-O2-C3-C4 -1°; C8-C9-C10-N11 -180°; C9-C10-N11-H24 57° | 8.56

COc1ccc2ccc(Cl)nc2c1:

1: C1-O2-C3-C4 180° | 0.00
2: C1-O2-C3-C4 1° | 9.22

COc1ccc2ccc(F)nc2c1:

1: C1-O2-C3-C4 -180° | 0.00
2: C1-O2-C3-C4 0° | 8.76

COc1ccc2ccc(N)cc2n1:

1: C1-O2-C3-C4 180°; C8-C9-N10-H21 160° | 0.00
2: C1-O2-C3-C4 1°; C8-C9-N10-H21 162° | 23.16